## Enthalpies of isomers (calculated, isolated molecules, 298.15 K)

### C14H13ClO (±1.1 kJ/mol)

| isomer | ΔH relative to the lowest isomer listed (kJ/mol) |
| --- | --- |
| C=C(C#CC)CO/C=C\c1ccc(Cl)cc1 | 0 |
| C=C(C#CC)CO/C=C/c1ccc(Cl)cc1 | 3 |

### C13H20N2 (±1 kJ/mol)

| isomer | ΔH relative to the lowest isomer listed (kJ/mol) |
| --- | --- |
| c1cnn(C[C@]23CCCC[C@H]2CCC3)c1 | 0 |
| c1cnn(C[C@]23CCCC[C@@H]2CCC3)c1 | 10 |

### C9H10OS (±0.9 kJ/mol)

| isomer | ΔH relative to the lowest isomer listed (kJ/mol) |
| --- | --- |
| C=CCS/C=C\c1ccco1 | 0 |
| C=CCS/C=C/c1ccco1 | 1 |

### C8H12N2O2 (±0.9 kJ/mol)

| isomer | ΔH relative to the lowest isomer listed (kJ/mol) |
| --- | --- |
| CC(=O)O[C@H]1CCC[C@@H]1C=[N+]=[N-] | 0 |
| CC(=O)O[C@H]1CCC[C@H]1C=[N+]=[N-] | 1 |

### C4H6N2O (±0.7 kJ/mol)

| isomer | ΔH relative to the lowest isomer listed (kJ/mol) |
| --- | --- |
| C=C/C=N/C(N)=O | 0 |
| C=C/C=N\C(N)=O | 14 |

### C11H14ClF2N7O2S (±1.4 kJ/mol)

| isomer | ΔH relative to the lowest isomer listed (kJ/mol) |
| --- | --- |
| Cc1c(NCS(N)(=O)=O)cc2n[nH]nc2c1N(N/C=C\Cl)C(F)F | 0 |
| Cc1c(NCS(N)(=O)=O)cc2n[nH]nc2c1N(N/C=C/Cl)C(F)F | 9 |

### C9H17N3S (±1 kJ/mol)

| isomer | ΔH relative to the lowest isomer listed (kJ/mol) |
| --- | --- |
| C1N[C@H]2[C@H]3CCS[C@@H]3CNC[C@H]2N1 | 0 |
| C1N[C@H]2[C@@H]3CCS[C@H]3CNC[C@H]2N1 | 7 |
| C1N[C@H]2[C@H]3CCS[C@H]3CNC[C@H]2N1 | 37 |
| C1N[C@H]2[C@H]3CCS[C@@H]3CNC[C@@H]2N1 | 38 |

### C10H12FNO3S (±3 kJ/mol)

| isomer | ΔH relative to the lowest isomer listed (kJ/mol) |
| --- | --- |
| CS(=O)(=O)CC(=N)OCc1ccc(F)cc1 | 0 |
| CN(C)c1c(O)ccc(O[C@H](F)C=O)c1S | 58 |